## Bond strengths, computed (isolated molecules, 298.15 K, some bonds left out, ±2 kJ/mol)

### COC(=O)CNC(=O)NCF

bond	radicals formed	bond dissociation enthalpy (kJ/mol)
C-H	COC(=O)[CH]NC(=O)NCF + [H]	351.9
C-C	CO[C]=O + [CH2]NC(=O)NCF	369.4
C-N	[CH2]C(=O)OC + [NH]C(=O)NCF	371.5
C-O	[CH3] + [O]C(=O)CNC(=O)NCF	376.3
C-N	COC(=O)CN[C]=O + [NH]CF	396.4
C-N	COC(=O)C[NH] + O=[C]NCF	402.6
C-N	COC(=O)CNC([NH])=O + [CH2]F	407.3
C-H	COC(=O)CNC(=O)N[CH]F + [H]	416.7
C-H	[CH2]OC(=O)CNC(=O)NCF + [H]	419.9
C-O	C[O] + O=[C]CNC(=O)NCF	429.0
N-H	COC(=O)CNC(=O)[N]CF + [H]	439.4
N-H	COC(=O)C[N]C(=O)NCF + [H]	442.6
C-F	[CH2]NC(=O)NCC(=O)OC + [F]	462.6

### CC(=O)OCCCCCBr

bond	radicals formed	bond dissociation enthalpy (kJ/mol)
C-Br	[CH2]CCCCOC(C)=O + [Br]	300.5
C-C	[CH2]CCOC(C)=O + [CH2]CBr	367.4
C-O	CC([O])=O + [CH2]CCCCBr	375.1
C-C	[CH2]OC(C)=O + [CH2]CCCBr	375.1
C-C	[CH2]CCCOC(C)=O + [CH2]Br	377.5
C-C	[CH2]COC(C)=O + [CH2]CCBr	380.0
C-C	[CH3] + O=[C]OCCCCCBr	394.9
C-H	CC(=O)OCCC[CH]CBr + [H]	403.5
C-H	CC(=O)O[CH]CCCCBr + [H]	411.0
C-H	[CH2]C(=O)OCCCCCBr + [H]	412.4
C-H	CC(=O)OCCCC[CH]Br + [H]	414.9
C-H	CC(=O)OCC[CH]CCBr + [H]	415.0
C-H	CC(=O)OC[CH]CCCBr + [H]	417.1
C-O	C[C]=O + [O]CCCCCBr	419.6

### CSCC(=O)Nc1cccc(C(C)C)c1

bond	radicals formed	bond dissociation enthalpy (kJ/mol)
C-S	C[S] + [CH2]C(=O)Nc1cccc(C(C)C)c1	298.3
C-S	[CH3] + CC(C)c1cccc(NC(=O)C[S])c1	312.8
C-C	C[CH]c1cccc(NC(=O)CSC)c1 + [CH3]	320.7
C-C	[CH2]SC + CC(C)c1cccc(N[C]=O)c1	340.9
C-N	CSC[C]=O + CC(C)c1cccc([NH])c1	359.3
C-H	CSCC(=O)Nc1cccc([C](C)C)c1 + [H]	363.8
C-H	CS[CH]C(=O)Nc1cccc(C(C)C)c1 + [H]	374.3
C-H	[CH2]SCC(=O)Nc1cccc(C(C)C)c1 + [H]	397.5
N-H	CSCC(=O)[N]c1cccc(C(C)C)c1 + [H]	414.9
C-C	CSCC(=O)Nc1c[c]ccc1 + C[CH]C	423.0
C-H	[CH2]C(C)c1cccc(NC(=O)CSC)c1 + [H]	425.8
C-N	CSCC([NH])=O + CC(C)c1c[c]ccc1	469.8
C-H	CSCC(=O)Nc1[c]c(C(C)C)ccc1 + [H]	470.9
C-H	CSCC(=O)Nc1c[c]cc(C(C)C)c1 + [H]	471.2
C-H	CSCC(=O)Nc1cc[c]c(C(C)C)c1 + [H]	472.7
C-H	CSCC(=O)Nc1[c]ccc(C(C)C)c1 + [H]	474.8

### CC(C)C1CC(C(F)(F)F)OC1=O

bond	radicals formed	bond dissociation enthalpy (kJ/mol)
C-C	C[CH]C + O=C1[CH]CC(C(F)(F)F)O1	349.7
C-C	[CH3] + C[CH]C1CC(C(F)(F)F)OC1=O	372.6
C-H	CC(C)[C]1CC(C(F)(F)F)OC1=O + [H]	381.9
C-C	CC(C)C1C[CH]OC1=O + F[C](F)F	400.6
C-H	C[C](C)C1CC(C(F)(F)F)OC1=O + [H]	406.2
C-H	CC(C)C1C[C](C(F)(F)F)OC1=O + [H]	410.3
C-H	CC(C)C1[CH]C(C(F)(F)F)OC1=O + [H]	414.9
C-H	[CH2]C(C)C1CC(C(F)(F)F)OC1=O + [H]	423.6
C-F	CC(C)C1CC([C](F)F)OC1=O + [F]	532.1

### C=C(c1ccccc1C)C(F)(F)F

bond	radicals formed	bond dissociation enthalpy (kJ/mol)
C-H	[CH2]c1ccccc1C(=C)C(F)(F)F + [H]	376.4
C-C	C=[C]c1ccccc1C + F[C](F)F	409.1
C-C	C=C(c1[c]cccc1)C(F)(F)F + [CH3]	426.5
C-H	C=C(c1ccc[c]c1C)C(F)(F)F + [H]	471.1
C-H	C=C(c1cc[c]cc1C)C(F)(F)F + [H]	471.7
C-H	[CH]=C(c1ccccc1C)C(F)(F)F + [H]	472.8
C-H	C=C(c1c[c]ccc1C)C(F)(F)F + [H]	473.3
C-H	C=C(c1[c]cccc1C)C(F)(F)F + [H]	473.7
C-C	C=[C]C(F)(F)F + Cc1[c]cccc1	483.8
C-F	C=C([C](F)F)c1ccccc1C + [F]	487.3

### CC(C)COC(=O)C(O)C(=O)O

bond	radicals formed	bond dissociation enthalpy (kJ/mol)
C-C	CC(C)COC(=O)[CH]O + O=[C]O	314.0
C-C	CC(C)CO[C]=O + O=C(O)[CH]O	315.4
C-H	CC(C)COC(=O)[C](O)C(=O)O + [H]	352.4
C-O	CC(C)COC(=O)[CH]C(=O)O + [OH]	364.7
C-C	[CH3] + C[CH]COC(=O)C(O)C(=O)O	374.8
C-C	C[CH]C + [CH2]OC(=O)C(O)C(=O)O	380.0
C-O	[CH2]C(C)C + [O]C(=O)C(O)C(=O)O	394.9
C-H	C[C](C)COC(=O)C(O)C(=O)O + [H]	405.2
C-H	CC(C)[CH]OC(=O)C(O)C(=O)O + [H]	416.7
C-H	[CH2]C(C)COC(=O)C(O)C(=O)O + [H]	427.0
C-O	CC(C)C[O] + O=[C]C(O)C(=O)O	427.1
C-O	CC(C)COC(=O)C(O)[C]=O + [OH]	459.1
O-H	CC(C)COC(=O)C(O)C([O])=O + [H]	466.8
O-H	CC(C)COC(=O)C([O])C(=O)O + [H]	471.7

### COc1ccc(C(=O)C=CC(O)P(C)C)cc1

bond	radicals formed	bond dissociation enthalpy (kJ/mol)
C-P	COc1ccc(C(=O)C=C[CH]O)cc1 + C[P]C	171.8
C-O	[CH3] + CP(C)C(O)C=CC(=O)c1ccc([O])cc1	279.3
C-H	COc1ccc(C(=O)C=C[C](O)P(C)C)cc1 + [H]	281.3
C-P	COc1ccc(C(=O)C=CC(O)[P]C)cc1 + [CH3]	315.7
C-O	COc1ccc(C(=O)C=C[CH]P(C)C)cc1 + [OH]	321.5
O-H	COc1ccc(C(=O)C=CC([O])P(C)C)cc1 + [H]	401.9
C-C	[CH]=CC(=O)c1ccc(OC)cc1 + CP(C)[CH]O	403.7
C-H	[CH2]P(C)C(O)C=CC(=O)c1ccc(OC)cc1 + [H]	405.6
C-C	COc1ccc([C]=O)cc1 + [CH]=CC(O)P(C)C	405.6
C-H	[CH2]Oc1ccc(C(=O)C=CC(O)P(C)C)cc1 + [H]	410.8
C-C	COc1cc[c]cc1 + CP(C)C(O)C=C[C]=O	419.4
C-O	C[O] + CP(C)C(O)C=CC(=O)c1cc[c]cc1	431.8
C-H	COc1ccc(C(=O)C=[C]C(O)P(C)C)cc1 + [H]	441.7
C-H	COc1ccc(C(=O)[C]=CC(O)P(C)C)cc1 + [H]	442.2
C-H	COc1c[c]c(C(=O)C=CC(O)P(C)C)cc1 + [H]	463.4
C-H	COc1[c]cc(C(=O)C=CC(O)P(C)C)cc1 + [H]	471.0

### O=C(O)CNCC(F)(F)F

bond	radicals formed	bond dissociation enthalpy (kJ/mol)
C-N	[CH2]C(=O)O + [NH]CC(F)(F)F	334.6
C-H	O=C(O)[CH]NCC(F)(F)F + [H]	336.5
C-N	[NH]CC(=O)O + [CH2]C(F)(F)F	353.9
C-C	O=[C]O + [CH2]NCC(F)(F)F	357.2
C-H	O=C(O)CN[CH]C(F)(F)F + [H]	385.1
C-C	[CH2]NCC(=O)O + F[C](F)F	386.5
N-H	O=C(O)C[N]CC(F)(F)F + [H]	412.4
C-O	O=[C]CNCC(F)(F)F + [OH]	456.5
C-F	O=C(O)CNC[C](F)F + [F]	534.0